**Tautomers, calculated (gas phase, 298.15 K, ±0.016 to 0.04 eV)**

tautomer A,tautomer B,ΔH (A to B) (eV),ΔG (A to B) (eV),B at equilibrium (%)
CCCNC(=O)c1cccc(CC)c1,CCCN=C(O)c1cccc(CC)c1,0.592,0.603,<1
Cc1ccc(O)cc1,CC1=CCC(=O)C=C1,0.731,0.726,<1
CC(C)C1CC(=O)N(CN)C1,CC(C)C1C=C(O)N(CN)C1,1.122,1.169,<1
CCNC(=O)Cc1ccc(F)cc1,CCNC(O)=Cc1ccc(F)cc1,0.927,0.940,<1
CCNC(=O)Cc1ccc(F)cc1,CCN=C(O)Cc1ccc(F)cc1,0.636,0.653,<1
N=C(O)Cc1ccc([N+](=O)[O-])cc1,NC(=O)Cc1ccc([N+](=O)[O-])cc1,-0.474,-0.495,>99
N=C(O)Cc1ccc([N+](=O)[O-])cc1,NC(O)=Cc1ccc([N+](=O)[O-])cc1,0.309,0.317,<1
N#CNC(=S)N[N+](=O)[O-],N#CNC(S)=N[N+](=O)[O-],0.201,0.209,<1
N#CNC(=S)N[N+](=O)[O-],N#CN=C(S)N[N+](=O)[O-],0.222,0.217,<1
COC(=O)c1ccc(CN)[nH]1,COC(O)=C1C=CC(CN)=N1,1.158,1.150,<1
COC(=O)c1ccc(CN)[nH]1,COC(=O)C1C=CC(CN)=N1,0.931,0.911,<1
C[Si](C)(C)CC(=O)CC(N)=O,C[Si](C)(C)CC(=O)C=C(N)O,0.208,0.214,<1
C[Si](C)(C)CC(=O)CC(N)=O,C[Si](C)(C)CC(O)=CC(=N)O,0.632,0.644,<1
C[Si](C)(C)CC(=O)CC(N)=O,C[Si](C)(C)C=C(O)CC(N)=O,0.465,0.443,<1
C[Si](C)(C)CC(=O)CC(N)=O,C[Si](C)(C)C=C(O)CC(=N)O,1.088,1.074,<1
CC(C)(C)c1cccc(NC(=O)CBr)c1,CC(C)(C)c1cccc(N=C(O)CBr)c1,0.513,0.540,<1
CC(C)(C)c1cccc(NC(=O)CBr)c1,CC(C)(C)c1cccc(NC(O)=CBr)c1,0.998,1.007,<1
C[Si](C)(C)c1n[nH]c2c(C(=CN)CCO)c(S(N)(=O)=O)ccc12,C[Si](C)(C)c1[nH]nc2c(C(=CN)CCO)c(S(N)(=O)=O)ccc12,0.207,0.215,<1
C[Si](C)(C)c1n[nH]c2c(C(=CN)CCO)c(S(N)(=O)=O)ccc12,C[Si](C)(C)c1n[nH]c2c(C(C=N)CCO)c(S(N)(=O)=O)ccc12,0.060,0.071,6
C[Si](C)(C)c1n[nH]c2c(C(=CN)CCO)c(S(N)(=O)=O)ccc12,C[Si](C)(C)c1[nH]nc2c(C(C=N)CCO)c(S(N)(=O)=O)ccc12,0.362,0.335,<1
CS(=O)(=O)C1CCC(=O)C(N)C1,CS(=O)(=O)C1C=C(N)C(O)CC1,0.283,0.311,<1
CS(=O)(=O)C1CCC(=O)C(N)C1,CS(=O)(=O)C1CCC(O)=C(N)C1,0.196,0.210,<1
CS(=O)(=O)C1CCC(=O)C(N)C1,CS(=O)(=O)C1CC=C(O)C(N)C1,0.302,0.333,<1
CS(=O)(=O)C1CCC(=O)C(N)C1,CS(=O)(=O)C1CCC(O)C(=N)C1,0.147,0.181,<1